## Acidities, calculated (isolated molecules, 298.15 K, machine-learned potential, ±0.5 kcal/mol)

### Nc1[nH]ncc1C=NO

| ion formed | atom | deprotonation enthalpy (kcal/mol) |
| --- | --- | --- |
| Nc1[n-]ncc1C=NO | N | 344.7 |
| [NH-]c1[nH]ncc1C=NO | N | 350.6 |
| Nc1[nH]ncc1C=N[O-] | O | 351.2 |

### Nc1cccc(NC(=O)Cc2ccccc2)c1

| ion formed | atom | deprotonation enthalpy (kcal/mol) |
| --- | --- | --- |
| Nc1cccc([N-]C(=O)Cc2ccccc2)c1 | N | 347.5 |
| Nc1cccc(NC(=O)[CH-]c2ccccc2)c1 | C | 355.4 |
| [NH-]c1cccc(NC(=O)Cc2ccccc2)c1 | N | 364.0 |

### C#CCC(C)OS(C)(=O)=O

| ion formed | atom | deprotonation enthalpy (kcal/mol) |
| --- | --- | --- |
| C#CCC(C)OS([CH2-])(=O)=O | C | 361.5 |
| [C-]#CCC(C)OS(C)(=O)=O | C | 366.1 |